Calculated positions (nm), relaxed molecules. Atoms in the order of the SMILES, hydrogens last

atom x y z
C1 0.2073 0.1399 -0.1958
C2 0.0990 0.0922 -0.1036
O3 -0.0171 0.0850 -0.1372
C4 0.1433 0.0539 0.0369
C5 0.0263 0.0079 0.1188
O6 -0.0324 0.0745 0.1994
O7 -0.0046 -0.1206 0.0898
C8 -0.1231 -0.1732 0.1464
O9 -0.1151 -0.2687 0.2163
C10 -0.2492 -0.1074 0.0987
S11 -0.2793 -0.1456 -0.0761
H12 0.2825 0.0619 -0.2080
H13 0.1650 0.1660 -0.2922
H14 0.2575 0.2265 -0.1524
H15 0.2184 -0.0248 0.0298
H16 0.1884 0.1407 0.0848
H17 -0.2452 -0.0001 0.1139
H18 -0.3318 -0.1497 0.1552
H19 -0.1900 -0.0584 -0.1245

SMILES: CC(=O)CC(=O)OC(=O)CS

atom x y z
C1 0.0659 0.2489 -0.1236
N2 0.0830 0.2289 0.0200
C3 0.0071 0.1491 0.0795
Cl4 0.0334 0.1286 0.2530
C5 -0.1081 0.0667 0.0287
C6 -0.0915 -0.0824 0.0543
C7 0.0243 -0.1432 -0.0220
C8 0.0670 -0.2811 0.0204
O9 0.0787 -0.0837 -0.1124
H10 0.0828 0.1556 -0.1773
H11 0.1382 0.3229 -0.1564
H12 -0.0341 0.2858 -0.1470
H13 -0.1191 0.0846 -0.0780
H14 -0.1985 0.1014 0.0791
H15 -0.0791 -0.1030 0.1606
H16 -0.1818 -0.1356 0.0232
H17 0.1392 -0.3211 -0.0500
H18 0.1118 -0.2752 0.1197
H19 -0.0193 -0.3472 0.0280

SMILES: C/N=C(/Cl)CCC(C)=O

atom x y z
C1 -0.0952 -0.2025 -0.0836
S2 -0.0649 -0.1606 0.0885
O3 -0.1967 -0.1599 0.1560
C4 -0.0174 0.0152 0.0647
C5 -0.1320 0.0886 0.0002
O6 -0.1229 0.1426 -0.1077
C7 0.1145 0.0284 -0.0091
C8 0.1763 0.1662 0.0056
Cl9 0.2169 0.2017 0.1762
H10 -0.1721 -0.1380 -0.1254
H11 -0.1296 -0.3057 -0.0827
H12 -0.0025 -0.1950 -0.1402
H13 -0.0082 0.0489 0.1683
H14 -0.2265 0.0878 0.0562
H15 0.0982 0.0121 -0.1158
H16 0.1848 -0.0469 0.0269
H17 0.2691 0.1731 -0.0502
H18 0.1083 0.2439 -0.0278

SMILES: C[S@](=O)[C@H](C=O)CCCl

atom x y z
C1 0.1294 -0.1722 -0.0826
C2 -0.0015 -0.1004 -0.0525
C3 0.0160 0.0343 0.0179
C4 -0.1178 0.0922 0.0617
C5 -0.1758 0.0236 0.1822
O6 -0.1203 -0.0631 0.2451
C7 0.0894 0.1330 -0.0696
F8 0.1079 0.2507 -0.0036
F9 0.0161 0.1619 -0.1810
H10 0.1100 -0.2710 -0.1240
H11 0.1903 -0.1183 -0.1550
H12 0.1882 -0.1851 0.0083
H13 -0.0625 -0.1632 0.0122
H14 -0.0580 -0.0848 -0.1447
H15 0.0781 0.0195 0.1065
H16 -0.1916 0.0875 -0.0189
H17 -0.1091 0.1981 0.0876
H18 -0.2759 0.0590 0.2126
H19 0.1871 0.0984 -0.1025

SMILES: CC[C@H](CC=O)C(F)F